# Computed isomers (isolated molecules, 298.15 K, ±1 kJ/mol)

## C10H20N4

{"isomer": "CN[C@H]1NC[C@H](N(C)C)C[C@@]1(C)C#N", "delta_h_relative_to_the_lowest_isomer_listed_kj_per_mol": 0}
{"isomer": "CN[C@H]1NC[C@H](N(C)C)C[C@]1(C)C#N", "delta_h_relative_to_the_lowest_isomer_listed_kj_per_mol": 11}
{"isomer": "CN[C@H]1NC[C@@H](N(C)C)C[C@@]1(C)C#N", "delta_h_relative_to_the_lowest_isomer_listed_kj_per_mol": 15}
{"isomer": "CN[C@H]1NC[C@@H](N(C)C)C[C@]1(C)C#N", "delta_h_relative_to_the_lowest_isomer_listed_kj_per_mol": 28}

## C10H7BrF3NO

{"isomer": "O=C(Cc1ccc(C(F)(F)F)cc1)/N=C\\Br", "delta_h_relative_to_the_lowest_isomer_listed_kj_per_mol": 0}
{"isomer": "O=C(Cc1ccc(C(F)(F)F)cc1)/N=C/Br", "delta_h_relative_to_the_lowest_isomer_listed_kj_per_mol": 9}